Geometry (calculated, isolated molecules, Å, at the energy minimum)

**CC(=O)O[C@H]1C=C[C@@H]([Si](C)(C)C)C=C1, C11H18O2Si**

Rotational constants (GHz): 1.089, 0.358, 0.337

32
CC(=O)O[C@H]1C=C[C@@H]([Si](C)(C)C)C=C1 C11H18O2Si
H 0.0772 2.4780 1.4446
H 2.2108 3.4169 -0.3754
H 3.8940 0.8112 1.3879
C -1.9566 0.6963 -0.4111
H 0.9536 -0.4906 -1.4686
H -1.6405 -1.1705 2.4916
O -1.6488 -1.7057 -0.2400
C -1.8185 -3.3943 -1.8554
C -2.1485 -0.5105 0.4495
C -2.4467 -2.1984 -1.2014
H 2.8724 1.9094 2.3120
H 2.6155 -0.8310 -0.9707
H 0.0643 0.4813 2.9176
H -0.9093 -3.0851 -2.3681
H 1.2559 -1.3444 0.0384
H -3.2100 -0.6861 0.6211
C -0.0424 1.5013 0.9615
O -3.5172 -1.7282 -1.4964
Si 1.6947 1.0786 0.2897
H 1.5712 2.4999 -1.7416
C 2.8740 0.9829 1.7356
H -1.5395 -4.1279 -1.1029
H 2.6122 0.1658 2.4086
H 3.2396 2.2689 -1.2283
C -0.4524 0.4809 1.9653
C 2.2241 2.4444 -0.8699
C -1.0063 1.6042 -0.1689
H -2.5156 -3.8242 -2.5655
H -0.9100 2.4574 -0.8301
H -2.6246 0.8046 -1.2542
C 1.6243 -0.5498 -0.6109
C -1.3968 -0.4355 1.7359

**CC(=O)O[C@H]1C=C[C@H]([Si](C)(C)C)C=C1, C11H18O2Si**

Rotational constants (GHz): 1.515, 0.283, 0.272

32
CC(=O)O[C@H]1C=C[C@H]([Si](C)(C)C)C=C1 C11H18O2Si
H 0.0477 0.1431 3.6861
H -1.6650 1.1999 1.3497
H 0.2805 -1.5923 3.9118
H -1.2641 -0.8485 4.3170
C 2.3498 2.6411 -4.0307
H 1.0567 -2.0426 1.0612
H 3.3500 2.2999 -3.7701
H 2.3761 3.6913 -4.2972
C -0.0210 -1.4940 -0.6942
H 1.7706 0.2504 1.6854
H 2.0047 2.0420 -4.8698
H -2.3626 -2.9624 0.8047
H -0.4144 -0.8146 -2.6469
C -1.9481 -2.7811 1.7970
C 1.4410 2.4483 -2.8524
H -2.5275 0.0763 0.2973
C 0.4167 0.8322 -1.4484
H -3.0586 0.3081 1.9643
C -0.4376 -0.8300 3.6049
O 1.2806 1.1416 -2.5807
H -0.4135 1.5405 -1.4960
C -2.1817 0.2398 1.3188
Si -1.0576 -1.1404 1.8705
H -1.2788 -3.6082 2.0391
C 0.4418 -1.2126 0.6952
H -0.3808 -2.4931 -0.9091
H 1.7110 1.9354 -0.0488
C 1.1781 1.0025 -0.1715
O 0.9255 3.3353 -2.2194
C -0.0487 -0.5712 -1.6582
H -2.7741 -2.8036 2.5096
C 1.2033 0.0671 0.7808

**CC(=O)OC1C=CCC=C1, C8H10O2**

Rotational constants (GHz): 3.244, 0.787, 0.713

20
CC(=O)OC1C=CCC=C1 C8H10O2
C -0.3153 -2.3553 1.4947
H -0.3014 3.9471 -1.8403
C 1.3774 -0.8016 0.5342
H -2.2804 -2.1833 0.5009
H 0.8507 3.6730 -0.5045
H 1.7853 -2.0884 2.1268
O -0.3200 1.4467 -2.3886
C -0.9399 -0.8581 -0.3974
C -1.2705 -1.7928 0.4932
H -0.7206 -2.2220 2.5027
H -0.2380 -3.4390 1.3619
H -1.6657 -0.4908 -1.1100
H 0.8266 -0.4020 -1.4950
H 2.3759 -0.3848 0.5273
H -0.8747 3.5175 -0.2129
O 0.3635 1.1706 -0.2611
C 0.4303 -0.2686 -0.4874
C 1.0438 -1.7397 1.4192
C -0.0364 1.9083 -1.3120
C -0.0906 3.3632 -0.9517

**CC(C)(C)[C@H]1C=C[C@@H](C(=O)O)C=C1, C11H16O2**

Rotational constants (GHz): 1.460, 0.518, 0.511

29
CC(C)(C)[C@H]1C=C[C@@H](C(=O)O)C=C1 C11H16O2
H 0.6917 -0.0338 3.1402
H 1.9347 2.4956 -0.1924
H 0.4487 -1.7554 -0.0544
H -0.1190 -2.2365 -1.6582
C -1.2108 -0.5754 -0.8230
H 4.5950 0.2391 0.6365
C 0.0527 1.5799 -0.3501
C 0.5202 0.3542 2.1449
H -1.9428 1.1478 0.1948
C -0.6534 0.1582 1.5472
C 1.2299 1.7953 0.2355
H -0.1827 2.1323 -1.2507
H -2.5604 -2.2502 -1.0020
H -0.9005 0.5590 -2.6601
H -1.9153 -0.8652 -2.8435
C 2.8249 0.1847 1.2262
O 2.8390 -1.0102 1.3477
C 1.6479 1.1014 1.5044
O 3.9002 0.8873 0.8075
C -1.6735 -0.0370 -2.1765
C 0.0713 -1.3825 -1.0065
H -2.5676 0.5805 -2.0693
H -1.4258 -0.3751 2.0860
C -0.9817 0.6191 0.1576
H -1.9887 -1.9919 0.6414
H 0.8549 -0.7781 -1.4640
C -2.3073 -1.4843 -0.2679
H -3.2144 -0.9175 -0.0473
H 2.0327 1.8587 2.1961

**CC(C)(C)[C@H]1C=C[C@H](C(=O)O)C=C1, C11H16O2**

Rotational constants (GHz): 1.938, 0.429, 0.395

29
CC(C)(C)[C@H]1C=C[C@H](C(=O)O)C=C1 C11H16O2
C 0.0370 -0.2481 -2.8832
C -0.5749 0.3363 -1.6107
H -0.1007 0.4450 -3.7139
H 1.1820 -0.4185 5.2249
C 0.9266 -1.1570 -0.1933
H -2.2153 -0.1096 0.7834
H -2.5097 1.1677 -1.0437
H 2.6040 -1.2550 1.0619
C 1.5959 -0.8885 0.9264
H 1.4506 0.9023 2.0840
C -2.0432 0.6589 -1.8863
C -0.4829 -0.7157 -0.4602
H 1.2212 1.4220 -1.0534
H -0.4411 -1.1924 -3.1509
H 1.1063 -0.4240 -2.7734
C -1.1405 -0.2360 0.8005
C 1.0054 -0.1014 2.0556
H 0.0884 2.3428 -2.0472
C 1.3636 -0.7190 3.3922
H -0.2605 2.0678 -0.3382
O 1.9734 -1.7398 3.5615
O 0.9200 0.0409 4.4175
H -2.6109 -0.2496 -2.0968
C -0.4867 0.0520 1.9249
H -2.1248 1.3144 -2.7542
H 1.4173 -1.7395 -0.9622
H -1.0437 -1.5863 -0.8228
H -1.0210 0.4127 2.7934
C 0.1643 1.6176 -1.2358

**CC(C)(C)[C@H]1C=C[C@@H](C2CC2)C=C1, C13H20**

Rotational constants (GHz): 1.659, 0.449, 0.437

33
CC(C)(C)[C@H]1C=C[C@@H](C2CC2)C=C1 C13H20
C 3.1788 0.1162 -2.4168
C -2.9104 1.3817 0.7323
H 3.1493 -2.1068 -2.5316
H 1.9862 -1.7900 0.9842
H 1.6357 2.2419 -0.6425
H 3.0250 0.3544 0.2282
H -2.9036 -0.6750 -1.0509
C 2.1158 -0.4225 -1.5046
H -3.9283 1.1193 0.4410
H -0.8297 0.8723 2.3429
C -2.0355 0.1281 0.7559
H -1.4508 0.2925 -1.3280
H 2.9513 0.2216 -3.4662
C -2.7113 -0.9061 1.6564
C 1.2165 1.4115 -0.0859
C -0.6293 0.4836 1.3352
H -2.5438 2.1192 0.0198
H -2.9531 1.8480 1.7186
H -3.7375 -1.0733 1.3271
H 3.8373 0.8733 -2.0154
C 3.2976 -1.2776 -1.8572
H -2.7428 -0.5617 2.6921
H 4.0349 -1.4451 -1.0849
C 0.0549 1.5662 0.5507
C -1.9150 -0.4322 -0.6584
C 0.2535 -0.7233 1.4738
H -1.3112 -1.3401 -0.6699
H 1.1695 -0.6858 -1.9600
C 1.4155 -0.8799 0.8384
H -0.4373 2.5296 0.5070
H -0.0859 -1.5087 2.1372
H -2.1964 -1.8653 1.6298
C 1.9998 0.1338 -0.0982